Geometry, calculated (gas phase, Å, at the energy minimum)

C[C@H]1SC[C@@H](C(=O)Nc2ccccc2N(C)C)[C@H]1N, C14H21N3OS

40
C[C@H]1SC[C@@H](C(=O)Nc2ccccc2N(C)C)[C@H]1N
H -1.75 -3.02 -1.84
C 2.72 2.22 0.81
H -2.13 1.68 -3.79
H -0.41 -1.89 -2.03
H 3.79 2.05 1.01
H 2.64 2.80 -0.10
C 2.41 -0.49 4.05
H 1.13 -1.96 4.95
C -2.02 -1.13 -0.77
C 0.44 -1.42 3.00
H -4.01 -0.15 -2.23
H -3.73 1.17 -4.31
N -0.21 -0.59 0.78
N -0.82 0.87 -1.57
H -3.03 -1.48 -0.56
C -1.24 -1.43 0.50
H 1.96 -0.72 -0.58
H -0.41 -2.08 3.02
H 3.49 0.94 2.89
C -3.01 0.15 -2.55
H -0.45 0.50 -2.44
H -3.57 2.20 -2.89
C 1.32 -1.35 4.08
C 2.53 0.20 -0.46
C 0.66 -0.63 1.88
H -0.88 1.87 -1.69
C 2.64 0.28 2.92
N 1.97 0.99 0.64
C 1.78 0.22 1.82
C -3.11 1.37 -3.44
H 2.46 0.78 -1.38
H 3.58 -0.06 -0.28
H 2.31 2.79 1.64
C -1.49 -1.97 -1.95
H -2.63 0.94 -0.57
O -1.55 -2.41 1.17
H -0.06 0.17 0.11
S -2.26 -1.26 -3.44
H 3.08 -0.43 4.89
C -2.13 0.30 -1.30

Rotational constants (GHz): 0.659, 0.199, 0.169

C[C@H]1SC[C@@H](C(=O)Nc2ccccc2N(C)C)[C@@H]1N, C14H21N3OS

40
C[C@H]1SC[C@@H](C(=O)Nc2ccccc2N(C)C)[C@@H]1N
C 1.80 1.67 0.32
S -0.11 -4.23 -2.18
C -0.77 -3.61 -0.60
H 0.19 3.88 2.60
C 1.40 -2.51 -3.73
H -0.07 -3.84 0.20
H -1.77 -0.62 3.14
H 1.74 0.61 0.55
O -1.27 -2.15 1.63
H 1.13 -1.70 -1.19
H -0.46 4.13 0.18
H 2.51 2.14 1.00
H -0.73 -2.32 -3.50
C 0.16 -1.61 -1.69
H -1.90 -1.89 -1.21
H 0.77 0.13 -2.58
H 1.24 4.25 0.69
C 0.53 3.68 0.08
C -0.24 2.89 2.71
H -0.84 -0.11 -2.65
H 1.52 -1.52 -4.17
C 0.14 -2.57 -2.88
N -0.02 -0.21 -2.05
N -0.70 -0.14 0.70
C -1.41 1.29 4.06
N 0.47 2.28 0.42
C -0.98 -1.47 0.66
H -0.92 3.28 4.71
H 0.85 3.77 -0.96
H -0.44 0.30 -0.18
H -1.71 -4.10 -0.37
H 2.27 -2.75 -3.13
H 2.16 1.78 -0.70
C -0.93 -2.10 -0.73
H 1.35 -3.23 -4.55
C -0.87 2.56 3.91
H -1.89 1.01 4.99
C -1.35 0.36 3.03
C -0.16 1.98 1.67
C -0.74 0.71 1.82

Rotational constants (GHz): 0.664, 0.196, 0.157

FC(F)(F)O[C@H]1N[C@H]2CCC[C@H]2[C@H]2CCCC[C@H]21, C13H20F3NO

38
FC(F)(F)O[C@H]1N[C@H]2CCC[C@H]2[C@H]2CCCC[C@H]21
O 0.52 0.26 1.81
H 1.64 1.35 -0.09
C 0.07 1.01 -2.78
F 2.09 0.38 3.29
C -0.74 -0.57 -0.89
F 0.10 -0.07 3.97
C 1.42 1.56 -2.26
H -1.46 0.68 2.28
C 1.16 2.02 -0.81
C -0.37 1.96 -0.64
H 1.47 -3.17 -0.30
H 1.54 3.02 -0.61
C -0.82 0.82 -1.55
H -2.44 -0.24 0.35
C 0.63 -1.26 -0.86
H 1.03 -1.31 -1.88
H -0.19 -3.64 1.51
H -1.37 -1.23 -1.50
H -0.17 -3.25 -0.92
N -0.92 1.86 0.70
C 0.81 0.61 3.06
C -1.39 -0.52 0.50
H -1.71 -1.77 2.23
H -0.40 1.74 -3.44
C -0.05 -2.63 1.13
H 1.35 -0.69 -0.26
H 1.77 2.38 -2.88
C 0.50 -2.66 -0.29
H -1.87 0.97 -1.81
H 0.68 -2.15 1.79
H 2.19 0.79 -2.28
H -2.14 -2.50 0.70
C -0.87 0.62 1.36
C -1.38 -1.88 1.19
F 0.57 1.91 3.31
H -0.66 2.63 1.29
H -0.78 2.88 -1.07
H 0.18 0.09 -3.36

Rotational constants (GHz): 0.597, 0.379, 0.298